Isomers (calculated, gas phase, 298.15 K, from a machine-learned potential, ±1 kJ/mol):

**C9H17ClN2O**

isomer,ΔH relative to the lowest isomer listed (kJ/mol)
CC(=O)N[C@H]1CC[C@H](CN)C[C@@H]1Cl,6
CC(=O)N[C@H]1CC[C@@H](CN)C[C@@H]1Cl,9
CC(=O)N[C@H]1CC[C@@H](CN)C[C@H]1Cl,9
CC(=O)N[C@H]1CC[C@H](CN)C[C@H]1Cl,0

**C14H16O3**

isomer,ΔH relative to the lowest isomer listed (kJ/mol)
C=C[C@H](OC/C=C\Oc1ccccc1)[C@H]1CO1,2
C=C[C@H](OC/C=C\Oc1ccccc1)[C@@H]1CO1,0
C=C[C@H](OC/C=C/Oc1ccccc1)[C@@H]1CO1,4
C=C[C@H](OC/C=C/Oc1ccccc1)[C@H]1CO1,7

**C10H9F3OS**

isomer,ΔH relative to the lowest isomer listed (kJ/mol)
C=C[C@H](S/C=C\c1ccco1)C(F)(F)F,1
C=C[C@H](S/C=C/c1ccco1)C(F)(F)F,0